Deprotonation enthalpies (calculated, gas phase, 298.15 K, machine-learned potential, ±0.5 kcal/mol)

Nc1ccc2nc(C3CC3)[nH]c2c1:

ion formed: atom; deprotonation enthalpy (kcal/mol)
Nc1ccc2nc(C3CC3)[n-]c2c1: N; 342.7
[NH-]c1ccc2nc(C3CC3)[nH]c2c1: N; 367.1

ClCNc1nn[nH]n1:

ClCNc1nn[n-]n1: N; 328.0

O=Cc1ccc(S)[nH]1:

O=Cc1ccc([S-])[nH]1: S; 325.3
O=Cc1ccc(S)[n-]1: N; 338.3

CC(CS(C)(=O)=O)[N+](=O)[O-]:

C[C-](CS(C)(=O)=O)[N+](=O)[O-]: C; 336.2
CC([CH-]S(C)(=O)=O)[N+](=O)[O-]: C; 348.7
[CH2-]S(=O)(=O)CC(C)[N+](=O)[O-]: C; 355.4

CC(=O)C(Br)CCB(O)O:

[CH2-]C(=O)C(Br)CCB(O)O: C; 340.6
CC(=O)C(Br)CCB([O-])O: O; 350.6
CC(=O)[C-](Br)CCB(O)O: C; 355.0

CC(=O)Oc1cccc(NCS)c1:

CC(=O)Oc1cccc(NC[S-])c1: S; 343.2
CC(=O)Oc1cccc([N-]CS)c1: N; 354.0
[CH2-]C(=O)Oc1cccc(NCS)c1: C; 361.6